Effects of one substituent, calculated (isolated molecules, 298.15 K, ±2 kJ/mol)

Bond dissociation enthalpy:

substituent      molecule            product                        bond dissociation enthalpy (kJ/mol)
vinyl            C#CCCCC=C           C#CC[CH2] + [CH2]C=C           318.2
phenyl           C#CCCCc1ccccc1      C#CC[CH2] + [CH2]c1ccccc1      331.1
ethynyl          C#CCCCC#C           C#C[CH2] + C#CC[CH2]           334.6
dimethylamino    C#CCCCN(C)C         C#CC[CH2] + [CH2]N(C)C         344.5
methylthio       C#CCCCSC            C#CC[CH2] + [CH2]SC            347.0
cyano            C#CCCCC#N           C#CC[CH2] + [CH2]C#N           354.0
acetamido        C#CCCCNC(C)=O       C#CC[CH2] + [CH2]NC(C)=O       356.1
methoxycarbonyl  C#CCCCC(=O)OC       C#CC[CH2] + [CH2]C(=O)OC       366.8
cyclopropyl      C#CCCCC1CC1         C#CC[CH2] + [CH2]C1CC1         366.9
carboxy          C#CCCCC(=O)O        C#CC[CH2] + [CH2]C(=O)O        366.9
methoxy          C#CCCCOC            C#CC[CH2] + [CH2]OC            368.7
ethyl            C#CCCCCC            C#CC[CH2] + [CH2]CC            376.4
chloro           C#CCCCCl            C#CC[CH2] + [CH2]Cl            376.7
H                C#CCCC              C#CC[CH2] + [CH3]              379.0
acetoxy          C#CCCCOC(C)=O       C#CC[CH2] + [CH2]OC(C)=O       379.6
bromo            C#CCCCBr            C#CC[CH2] + [CH2]Br            381.7
nitro            C#CCCC[N+](=O)[O-]  C#CC[CH2] + [CH2][N+](=O)[O-]  384.0
phosphonooxy     C#CCCCOP(=O)(O)O    C#CC[CH2] + [CH2]OP(=O)(O)O    389.6
fluoro           C#CCCCF             C#CC[CH2] + [CH2]F             389.9
sulfooxy         C#CCCCOS(=O)(=O)O   C#CC[CH2] + [CH2]OS(=O)(=O)O   393.3

substituent      molecule                 product                             bond dissociation enthalpy (kJ/mol)
ethyl            CCCCCCCC(N)=O            [CH2]CCCCC + [CH2]C(N)=O            358.0
fluoro           NC(=O)CCCCCF             [CH2]C(N)=O + [CH2]CCCF             359.9
aminomethyl      NCCCCCCC(N)=O            [CH2]CCCCN + [CH2]C(N)=O            359.9
isopropyl        CC(C)CCCCCC(N)=O         [CH2]CCCC(C)C + [CH2]C(N)=O         361.1
vinyl            C=CCCCCCC(N)=O           [CH2]CCCC=C + [CH2]C(N)=O           361.6
trifluoromethyl  NC(=O)CCCCCC(F)(F)F      [CH2]C(N)=O + [CH2]CCCC(F)(F)F      361.9
methoxy          COCCCCCC(N)=O            [CH2]CCCOC + [CH2]C(N)=O            362.0
carboxy          NC(=O)CCCCCC(=O)O        [CH2]C(N)=O + [CH2]CCCC(=O)O        362.0
ethynyl          C#CCCCCCC(N)=O           C#CCCC[CH2] + [CH2]C(N)=O           362.1
bromo            NC(=O)CCCCCBr            [CH2]C(N)=O + [CH2]CCCBr            362.2
methylthio       CSCCCCCC(N)=O            [CH2]CCCSC + [CH2]C(N)=O            363.2
methoxycarbonyl  COC(=O)CCCCCC(N)=O       [CH2]CCCC(=O)OC + [CH2]C(N)=O       364.0
nitro            NC(=O)CCCCC[N+](=O)[O-]  [CH2]C(N)=O + [CH2]CCC[N+](=O)[O-]  364.4
cyano            N#CCCCCCC(N)=O           [CH2]CCCC#N + [CH2]C(N)=O           365.9
acetoxy          CC(=O)OCCCCCC(N)=O       [CH2]CCCOC(C)=O + [CH2]C(N)=O       366.5
benzyl           NC(=O)CCCCCCc1ccccc1     [CH2]C(N)=O + [CH2]CCCCc1ccccc1     366.6
amino            NCCCCCC(N)=O             [CH2]CCCN + [CH2]C(N)=O             366.6
hydroxymethyl    NC(=O)CCCCCCO            [CH2]C(N)=O + [CH2]CCCCO            367.5
acetyl           CC(=O)CCCCCC(N)=O        [CH2]CCCC(C)=O + [CH2]C(N)=O        371.1
dimethylamino    CN(C)CCCCCC(N)=O         [CH2]CCCN(C)C + [CH2]C(N)=O         371.4

Esterification with methanol with CO:

substituent     molecule                 product                       reaction enthalpy (kJ/mol)
cyanomethyl     N#CCC(NCl)C(=O)O         COC(=O)C(CC#N)NCl + O         -24.9
acetoxy         CC(=O)OC(NCl)C(=O)O      COC(=O)C(NCl)OC(C)=O + O      -24.7
benzyl          O=C(O)C(Cc1ccccc1)NCl    COC(=O)C(Cc1ccccc1)NCl + O    -24.6
4-fluorophenyl  O=C(O)C(NCl)c1ccc(F)cc1  COC(=O)C(NCl)c1ccc(F)cc1 + O  -23.7
4-aminophenyl   Nc1ccc(C(NCl)C(=O)O)cc1  COC(=O)C(NCl)c1ccc(N)cc1 + O  -22.9
H               O=C(O)CNCl               COC(=O)CNCl + O               -22.4
carboxy         O=C(O)C(NCl)C(=O)O       COC(=O)C(NCl)C(=O)O + O       -15.1